## Geometry, computed (isolated molecules, Å, at the energy minimum)

31
C12H16N2O
C 0.95 1.13 -0.41
H -0.28 2.58 -2.37
N -3.35 -1.22 0.82
C -2.33 -2.08 0.92
H 0.41 1.61 0.40
H -2.53 -3.10 0.61
C -0.03 0.59 -1.42
H 1.57 1.89 -0.88
H -0.01 -0.31 -3.45
H -1.66 1.44 -2.67
H 3.25 0.36 -1.35
H 1.35 0.86 -3.14
C 0.36 0.52 -2.87
C -3.11 0.04 1.20
C 2.83 -0.45 -0.75
H 0.75 -0.44 3.23
H -3.94 0.73 1.11
H -0.69 -0.19 -1.05
C 0.54 0.01 2.26
C 1.64 -0.51 1.34
C -0.83 -0.42 1.78
H 2.39 -1.19 -1.42
H -0.28 -2.47 1.45
H 0.58 1.09 2.36
O 2.30 -1.49 1.68
H -1.76 1.52 1.96
H 3.61 -0.92 -0.16
C -0.62 1.56 -2.41
N 1.83 0.11 0.15
C -1.07 -1.73 1.39
C -1.88 0.48 1.68
SMILES: CN(CC1CC1)C(=O)Cc1ccncc1